Isomers (computed, gas phase, 298.15 K)

C10H18N2O2S (±1 kJ/mol)

isomer: ΔH relative to the lowest isomer listed (kJ/mol)
O=C[C@H]1CNC[C@H]2CC[C@@H](NO)[C@@H]2SC1: 0.0
O=C[C@H]1CNC[C@H]2CC[C@H](NO)[C@@H]2SC1: 5.2
O=C[C@H]1CNC[C@H]2CC[C@H](NO)[C@H]2SC1: 6.1
O=C[C@H]1CNC[C@H]2CC[C@@H](NO)[C@H]2SC1: 16.4

C13H16O (±1 kJ/mol)

C=C[C@H](C)O/C=C\c1ccc(C)cc1: 0.0
C=C[C@H](C)O/C=C/c1ccc(C)cc1: 3.4

C6H10O2 (±1.5 kJ/mol)

CC(=O)CCCC=O: 0.0
C/C=C/COC(C)=O: 1.9
C=C(C)[C@H](C=O)CO: 70.4

C8H5FN2O2 (±2 kJ/mol)

O=C(O)c1ccc2nc(F)[nH]c2c1: 0.0
N#Cc1ccc(N(F)C(=O)O)cc1: 266.9
O=[N+]([O-])c1cccc2cc(F)[nH]c12: 340.4
O=[N+]([O-])c1c[nH]c2cc(F)ccc12: 341.8
O=[N+]([O-])c1cc2cccc(F)c2[nH]1: 352.1
O=[N+]([O-])c1ccc2c(F)c[nH]c2c1: 362.2